Isomers, calculated (isolated molecules, 298.15 K, ±1.2 kJ/mol)

**C8H7ClO**

isomer              enthalpy above the lowest of these (kJ/mol)
O/C=C\c1cccc(Cl)c1  57.7
O=Cc1cccc(CCl)c1    24.8
CC(=O)c1ccc(Cl)cc1  0.0

**C11H21NO**

isomer                            enthalpy above the lowest of these (kJ/mol)
O[C@@H]1NCC[C@@H]2CCCCCC[C@H]21   13.1
O[C@@H]1NCC[C@@H]2CCCCCC[C@@H]21  10.8
O[C@@H]1NCC[C@H]2CCCCCC[C@H]21    3.2
O[C@@H]1NCC[C@H]2CCCCCC[C@@H]21   0.0

**C12H16FNO2**

isomer                                                      enthalpy above the lowest of these (kJ/mol)
C#C[C@@]12[C@H](C)C[C@@]1(N)[C@@H](F)[C@H](C(C)=O)[C@@H]2O  125.0
C#C[C@@]12[C@H](C)C[C@]1(N)[C@@H](F)[C@@H](C(C)=O)[C@H]2O   12.3
C#C[C@@]12[C@@H](C)C[C@]1(N)[C@H](F)[C@H](C(C)=O)[C@@H]2O   8.3
C#C[C@@]12[C@@H](C)C[C@]1(N)[C@H](F)[C@@H](C(C)=O)[C@@H]2O  0.0

**C8H7Cl2N5O2S2**

isomer                                          enthalpy above the lowest of these (kJ/mol)
C#C[C@@]1(NO)[C@H](/C(=N/c2cnsn2)NO)SC1(Cl)Cl   14.7
C#C[C@@]1(NO)[C@H](/C(=N\c2cnsn2)NO)SC1(Cl)Cl   7.2
C#C[C@@]1(NO)[C@@H](/C(=N\c2cnsn2)NO)SC1(Cl)Cl  1.0
C#C[C@@]1(NO)[C@@H](/C(=N/c2cnsn2)NO)SC1(Cl)Cl  0.0